**Bond dissociation enthalpy by substituent, calculated (isolated molecules, 298.15 K, ±2 kJ/mol)**

substituent	molecule	product	bond dissociation enthalpy (kJ/mol)
oxiranyl	OCC[SiH2]OCC1CO1	OCC[SiH2]O[CH]C1CO1 + [H]	384.2
H	CO[SiH2]CCO	[CH2]O[SiH2]CCO + [H]	404.0
4-chlorophenyl	OCC[SiH2]OCc1ccc(Cl)cc1	OCC[SiH2]O[CH]c1ccc(Cl)cc1 + [H]	350.5
2-oxopropyl	CC(=O)CCO[SiH2]CCO	CC(=O)C[CH]O[SiH2]CCO + [H]	394.9
isopropyl	CC(C)CO[SiH2]CCO	CC(C)[CH]O[SiH2]CCO + [H]	401.5
tert-butyl	CC(C)(C)CO[SiH2]CCO	CC(C)(C)[CH]O[SiH2]CCO + [H]	405.8
acetoxy	CC(=O)OCO[SiH2]CCO	CC(=O)O[CH]O[SiH2]CCO + [H]	409.1
methylsulfinyl	CS(=O)CO[SiH2]CCO	CS(=O)[CH]O[SiH2]CCO + [H]	397.2
formyl	O=CCO[SiH2]CCO	O=C[CH]O[SiH2]CCO + [H]	335.7

substituent	molecule	product	bond dissociation enthalpy (kJ/mol)
bromo	NC(=O)c1cccc(C(=O)OCBr)c1	NC(=O)c1cccc(C(=O)O[CH]Br)c1 + [H]	415.7
acetamido	CC(=O)NCOC(=O)c1cccc(C(N)=O)c1	CC(=O)N[CH]OC(=O)c1cccc(C(N)=O)c1 + [H]	411.3
tert-butyl	CC(C)(C)COC(=O)c1cccc(C(N)=O)c1	CC(C)(C)[CH]OC(=O)c1cccc(C(N)=O)c1 + [H]	412.8
hydroxymethyl	NC(=O)c1cccc(C(=O)OCCO)c1	NC(=O)c1cccc(C(=O)O[CH]CO)c1 + [H]	416.4
mercapto	NC(=O)c1cccc(C(=O)OCS)c1	NC(=O)c1cccc(C(=O)O[CH]S)c1 + [H]	404.7
H	COC(=O)c1cccc(C(N)=O)c1	[CH2]OC(=O)c1cccc(C(N)=O)c1 + [H]	417.0
acetoxy	CC(=O)OCOC(=O)c1cccc(C(N)=O)c1	CC(=O)O[CH]OC(=O)c1cccc(C(N)=O)c1 + [H]	422.1
amino	NCOC(=O)c1cccc(C(N)=O)c1	N[CH]OC(=O)c1cccc(C(N)=O)c1 + [H]	409.8
fluoro	NC(=O)c1cccc(C(=O)OCF)c1	NC(=O)c1cccc(C(=O)O[CH]F)c1 + [H]	424.4
hydroxy	NC(=O)c1cccc(C(=O)OCO)c1	NC(=O)c1cccc(C(=O)O[CH]O)c1 + [H]	410.2
isopropyl	CC(C)COC(=O)c1cccc(C(N)=O)c1	CC(C)[CH]OC(=O)c1cccc(C(N)=O)c1 + [H]	411.3
trifluoromethyl	NC(=O)c1cccc(C(=O)OCC(F)(F)F)c1	NC(=O)c1cccc(C(=O)O[CH]C(F)(F)F)c1 + [H]	417.7
carboxy	NC(=O)c1cccc(C(=O)OCC(=O)O)c1	NC(=O)c1cccc(C(=O)O[CH]C(=O)O)c1 + [H]	385.5
methyl	CCOC(=O)c1cccc(C(N)=O)c1	C[CH]OC(=O)c1cccc(C(N)=O)c1 + [H]	408.9
acetyl	CC(=O)COC(=O)c1cccc(C(N)=O)c1	CC(=O)[CH]OC(=O)c1cccc(C(N)=O)c1 + [H]	376.5
chloro	NC(=O)c1cccc(C(=O)OCCl)c1	NC(=O)c1cccc(C(=O)O[CH]Cl)c1 + [H]	411.1
nitro	NC(=O)c1cccc(C(=O)OC[N+](=O)[O-])c1	NC(=O)c1cccc(C(=O)O[CH][N+](=O)[O-])c1 + [H]	418.5
dimethylamino	CN(C)COC(=O)c1cccc(C(N)=O)c1	CN(C)[CH]OC(=O)c1cccc(C(N)=O)c1 + [H]	401.7
methoxycarbonyl	COC(=O)COC(=O)c1cccc(C(N)=O)c1	COC(=O)[CH]OC(=O)c1cccc(C(N)=O)c1 + [H]	386.5
vinyl	C=CCOC(=O)c1cccc(C(N)=O)c1	C=C[CH]OC(=O)c1cccc(C(N)=O)c1 + [H]	348.5
methylsulfonyl	CS(=O)(=O)COC(=O)c1cccc(C(N)=O)c1	CS(=O)(=O)[CH]OC(=O)c1cccc(C(N)=O)c1 + [H]	415.1
ethynyl	C#CCOC(=O)c1cccc(C(N)=O)c1	C#C[CH]OC(=O)c1cccc(C(N)=O)c1 + [H]	366.0
carbamoyl	NC(=O)COC(=O)c1cccc(C(N)=O)c1	NC(=O)[CH]OC(=O)c1cccc(C(N)=O)c1 + [H]	388.6
ethyl	CCCOC(=O)c1cccc(C(N)=O)c1	CC[CH]OC(=O)c1cccc(C(N)=O)c1 + [H]	410.4
aminomethyl	NCCOC(=O)c1cccc(C(N)=O)c1	NC[CH]OC(=O)c1cccc(C(N)=O)c1 + [H]	413.8
formyl	NC(=O)c1cccc(C(=O)OCC=O)c1	NC(=O)c1cccc(C(=O)O[CH]C=O)c1 + [H]	368.5
methylthio	CSCOC(=O)c1cccc(C(N)=O)c1	CS[CH]OC(=O)c1cccc(C(N)=O)c1 + [H]	393.3
cyano	N#CCOC(=O)c1cccc(C(N)=O)c1	N#C[CH]OC(=O)c1cccc(C(N)=O)c1 + [H]	378.2
methoxy	COCOC(=O)c1cccc(C(N)=O)c1	CO[CH]OC(=O)c1cccc(C(N)=O)c1 + [H]	410.7
cyclopropyl	NC(=O)c1cccc(C(=O)OCC2CC2)c1	NC(=O)c1cccc(C(=O)O[CH]C2CC2)c1 + [H]	402.8

substituent	molecule	product	bond dissociation enthalpy (kJ/mol)
methylthio	C#CN1CCN(SC)CC1	C#CN1C[CH]N(SC)CC1 + [H]	393.4
hydroxy	C#CN1CCN(O)CC1	C#CN1C[CH]N(O)CC1 + [H]	404.1
nitro	C#CN1CCN([N+](=O)[O-])CC1	C#CN1C[CH]N([N+](=O)[O-])CC1 + [H]	396.0
mercapto	C#CN1CCN(S)CC1	C#CN1C[CH]N(S)CC1 + [H]	397.3
amino	C#CN1CCN(N)CC1	C#CN1C[CH]N(N)CC1 + [H]	393.5
tert-butyl	C#CN1CCN(C(C)(C)C)CC1	C#CN1C[CH]N(C(C)(C)C)CC1 + [H]	386.6
acetyl	C#CN1CCN(C(C)=O)CC1	C#CN1C[CH]N(C(C)=O)CC1 + [H]	395.9
methoxy	C#CN1CCN(OC)CC1	C#CN1C[CH]N(OC)CC1 + [H]	403.4
ethynyl	C#CN1CCN(C#C)CC1	C#CN1[CH]CN(C#C)CC1 + [H]	398.0
trifluoromethyl	C#CN1CCN(C(F)(F)F)CC1	C#CN1C[CH]N(C(F)(F)F)CC1 + [H]	404.0
carbamoyl	C#CN1CCN(C(N)=O)CC1	C#CN1C[CH]N(C(N)=O)CC1 + [H]	388.4
cyano	C#CN1CCN(C#N)CC1	C#CN1C[CH]N(C#N)CC1 + [H]	401.9
aminomethyl	C#CN1CCN(CN)CC1	C#CN1C[CH]N(CN)CC1 + [H]	389.3
methyl	C#CN1CCN(C)CC1	C#CN1C[CH]N(C)CC1 + [H]	390.4
ethyl	C#CN1CCN(CC)CC1	C#CN1C[CH]N(CC)CC1 + [H]	389.0
dimethylamino	C#CN1CCN(N(C)C)CC1	C#CN1C[CH]N(N(C)C)CC1 + [H]	390.5
phenyl	C#CN1CCN(c2ccccc2)CC1	C#CN1C[CH]N(c2ccccc2)CC1 + [H]	394.1
vinyl	C#CN1CCN(C=C)CC1	C#CN1C[CH]N(C=C)CC1 + [H]	389.4
isopropyl	C#CN1CCN(C(C)C)CC1	C#CN1C[CH]N(C(C)C)CC1 + [H]	383.2
benzyl	C#CN1CCN(Cc2ccccc2)CC1	C#CN1C[CH]N(Cc2ccccc2)CC1 + [H]	390.9
acetamido	C#CN1CCN(NC(C)=O)CC1	C#CN1C[CH]N(NC(C)=O)CC1 + [H]	398.0
methylsulfonyl	C#CN1CCN(S(C)(=O)=O)CC1	C#CN1C[CH]N(S(C)(=O)=O)CC1 + [H]	400.5
carboxy	C#CN1CCN(C(=O)O)CC1	C#CN1C[CH]N(C(=O)O)CC1 + [H]	398.7
H	C#CN1CCNCC1	C#CN1C[CH]NCC1 + [H]	387.5
cyclopropyl	C#CN1CCN(C2CC2)CC1	C#CN1C[CH]N(C2CC2)CC1 + [H]	392.3
acetoxy	C#CN1CCN(OC(C)=O)CC1	C#CN1C[CH]N(OC(C)=O)CC1 + [H]	404.3
formyl	C#CN1CCN(C=O)CC1	C#CN1C[CH]N(C=O)CC1 + [H]	396.8
methoxycarbonyl	C#CN1CCN(C(=O)OC)CC1	C#CN1C[CH]N(C(=O)OC)CC1 + [H]	395.6
hydroxymethyl	C#CN1CCN(CO)CC1	C#CN1C[CH]N(CO)CC1 + [H]	388.8